A relaxed molecule: calculated positions (pm); atoms in the order of the SMILES, hydrogens last

# COCCC(=O)SCC=O

atom x y z
C1 -157.9 150.4 215.3
O2 -133.3 46.5 123.1
C3 -62.8 -60.1 182.3
C4 -33.1 -160.4 73.0
C5 60.5 -99.4 -28.8
O6 165.2 -47.1 0.7
S7 2.7 -112.7 -195.8
C8 139.5 -29.8 -279.1
C9 118.6 119.6 -276.4
O10 123.2 188.5 -375.2
H11 -64.3 191.2 254.5
H12 -218.8 115.1 299.0
H13 -211.7 228.3 162.3
H14 -122.8 -106.5 261.4
H15 30.9 -24.4 226.3
H16 -125.5 -193.2 25.6
H17 17.3 -247.5 115.4
H18 230.6 -55.1 -224.8
H19 144.4 -65.4 -381.7
H20 97.7 162.2 -177.0

Double bonds: C5=O6, C9=O10